Conformers (calculated, gas phase, atoms numbered as in the SMILES, hydrogens last, from a machine-learned potential, ±0.004 eV):

C(=N\c1ccncn1)/C1CCCCCC1

{"conformer": "1", "shape": "C1-N2-C3-C4 -147°; N2-C1-C9-C10 123°", "delta_e_ev": 0.000}
{"conformer": "2", "shape": "C1-N2-C3-C4 146°; N2-C1-C9-C10 -7°", "delta_e_ev": 0.004}
{"conformer": "3", "shape": "C1-N2-C3-C4 -146°; N2-C1-C9-C10 -117°", "delta_e_ev": 0.008}
{"conformer": "4", "shape": "C1-N2-C3-C4 143°; N2-C1-C9-C10 -121°", "delta_e_ev": 0.097}
{"conformer": "5", "shape": "C1-N2-C3-C4 -142°; N2-C1-C9-C10 10°", "delta_e_ev": 0.129}

C(=N\c1ccnnc1)/c1nnno1

{"conformer": "1", "shape": "C1-N2-C3-C4 137°; N2-C1-C9-N10 180°", "delta_e_ev": 0.000}
{"conformer": "2", "shape": "C1-N2-C3-C4 137°; N2-C1-C9-N10 0°", "delta_e_ev": 0.087}